Conformers (calculated, isolated molecules, atoms numbered as in the SMILES, hydrogens last, machine-learned potential, ±0.004 eV)

O=C(/C=C\[C@H](O)CCO)[C@@H]1CO1

conformer,shape,energy above the lowest (eV)
1,O1-C2-C3-C4 20°; C3-C4-C5-O6 -71°; C4-C5-O6-H16 70°; C4-C5-C7-C8 -180°; C5-C7-C8-O9 -73°; hydrogen bond O6-H···O1 1.94 Å; hydrogen bond O9-H···O6 1.98 Å,0.000
2,O1-C2-C3-C4 74°; C3-C4-C5-O6 15°; C4-C5-O6-H16 -102°; C4-C5-C7-C8 61°; C5-C7-C8-O9 60°; hydrogen bond O6-H···O9 1.93 Å; hydrogen bond O9-H···O1 1.90 Å,0.025
3,O1-C2-C3-C4 18°; C3-C4-C5-O6 -69°; C4-C5-O6-H16 69°; C4-C5-C7-C8 70°; C5-C7-C8-O9 74°; hydrogen bond O6-H···O1 1.91 Å; hydrogen bond O9-H···O6 1.97 Å,0.037
4,O1-C2-C3-C4 20°; C3-C4-C5-O6 -71°; C4-C5-O6-H16 67°; C4-C5-C7-C8 172°; C5-C7-C8-O9 52°; hydrogen bond O6-H···O1 1.95 Å,0.071
5,O1-C2-C3-C4 -125°; C3-C4-C5-O6 -114°; C4-C5-O6-H16 69°; C4-C5-C7-C8 179°; C5-C7-C8-O9 -74°; hydrogen bond O6-H···O12 2.05 Å; hydrogen bond O9-H···O6 1.99 Å,0.105

Cc1ccc2ccc(O)nc2c1

conformer,shape,energy above the lowest (eV)
1,C7-C8-O9-H20 180°,0.000
2,C7-C8-O9-H20 0°,0.234

CC(=O)Oc1cocc1-c1ccccc1

conformer,shape,energy above the lowest (eV)
1,C1-C2-O4-C5 178°; C2-O4-C5-C6 2°; C8-C9-C10-C11 -36°,0.000
2,C1-C2-O4-C5 -178°; C2-O4-C5-C6 -1°; C8-C9-C10-C11 -141°,0.000
3,C1-C2-O4-C5 -174°; C2-O4-C5-C6 -112°; C8-C9-C10-C11 -141°,0.043
4,C1-C2-O4-C5 7°; C2-O4-C5-C6 -111°; C8-C9-C10-C11 -148°,0.164

CC(=O)N[C@H]1CCC=C1C(C)=O

conformer,shape,energy above the lowest (eV)
1,C1-C2-N4-C5 -171°; C2-N4-C5-C6 -53°; C8-C9-C10-C11 -3°,0.000
2,C1-C2-N4-C5 169°; C2-N4-C5-C6 65°; C8-C9-C10-C11 -3°; hydrogen bond N4-H···O12 2.10 Å,0.025
3,C1-C2-N4-C5 168°; C2-N4-C5-C6 74°; C8-C9-C10-C11 -13°,0.069
4,C1-C2-N4-C5 -175°; C2-N4-C5-C6 84°; C8-C9-C10-C11 -171°,0.116

NC[C@H]1CCc2ccc(S[C@H]3CC[C@H]4CCCC[C@H]4C3)nc21

conformer,shape,energy above the lowest (eV)
1,H23-N1-C2-C3 -55°; N1-C2-C3-C4 -63°; C8-C9-S10-C11 178°; C9-S10-C11-C12 162°; S10 on C11 equatorial; C15 on C14 axial; C18 on C19 equatorial; C13 on C14 equatorial; C20 on C19 axial,0.000
2,H23-N1-C2-C3 175°; N1-C2-C3-C4 66°; C8-C9-S10-C11 -176°; C9-S10-C11-C12 76°; S10 on C11 equatorial; C15 on C14 axial; C18 on C19 equatorial; C13 on C14 equatorial; C20 on C19 axial,0.048
3,H23-N1-C2-C3 -57°; N1-C2-C3-C4 64°; C8-C9-S10-C11 -174°; C9-S10-C11-C12 74°; S10 on C11 equatorial; C15 on C14 axial; C18 on C19 equatorial; C13 on C14 equatorial; C20 on C19 axial,0.062
4,H23-N1-C2-C3 175°; N1-C2-C3-C4 68°; C8-C9-S10-C11 -158°; C9-S10-C11-C12 -75°; S10 on C11 equatorial; C15 on C14 axial; C18 on C19 equatorial; C13 on C14 equatorial; C20 on C19 axial,0.080
5,H23-N1-C2-C3 -57°; N1-C2-C3-C4 66°; C8-C9-S10-C11 -161°; C9-S10-C11-C12 -73°; S10 on C11 equatorial; C15 on C14 axial; C18 on C19 equatorial; C13 on C14 equatorial; C20 on C19 axial,0.094

C=CN(C(=O)O)[Si](C)(C)C

conformer,shape,energy above the lowest (eV)
1,C1-C2-N3-C4 -1°; C2-N3-C4-O5 0°; N3-C4-O6-H14 180°; C2-N3-Si7-C8 0°,0.000
2,C1-C2-N3-C4 -9°; C2-N3-C4-O5 179°; N3-C4-O6-H14 -179°; C2-N3-Si7-C8 -116°,0.008
3,C1-C2-N3-C4 -179°; C2-N3-C4-O5 0°; N3-C4-O6-H14 -180°; C2-N3-Si7-C8 -61°,0.054
4,C1-C2-N3-C4 -178°; C2-N3-C4-O5 180°; N3-C4-O6-H14 -180°; C2-N3-Si7-C8 179°,0.061
5,C1-C2-N3-C4 -117°; C2-N3-C4-O5 -171°; N3-C4-O6-H14 9°; C2-N3-Si7-C8 -9°,0.182